Computed torsional profiles of O=[N+]([O-])c1ccccn1 (isolated molecules, the rest relaxed at each angle, atoms numbered as in the SMILES, hydrogens last, from a machine-learned potential, ±0.1 kcal/mol)

O1-N2-C4-C5 angle (degrees)	relative energy (kcal/mol)
-150	0.3
-120	1.7
-90	2.8
-60	1.8
-30	0.4
0	0.0
30	0.4
60	1.8
90	2.8
120	1.7
150	0.3
180	0.0